# Enthalpies of isomers (computed, gas phase, 298.15 K)

## C6H4BrNO2 (±0.5 kcal/mol)

isomer: relative enthalpy (kcal/mol)
- O=C(O)c1ccncc1Br: 8.2
- O=C(O)c1cccc(Br)n1: 0.0
- O=C(O)c1cnccc1Br: 7.1

## C11H7NO (±0.2 kcal/mol)

- N#Cc1ccc(/C=C/C=C=O)cc1: 0.0
- N#Cc1ccc(/C=C\C=C=O)cc1: 3.0

## C11H11N5O3S (±0.3 kcal/mol)

- NC(=O)c1onnc1/N=C/[C@H]1CCSc2cnoc2C1: 0.0
- NC(=O)c1onnc1/N=C\[C@H]1CCSc2cnoc2C1: 2.6

## C4H2N2O5 (±0.5 kcal/mol)

- O=C(O)c1coc([N+](=O)[O-])n1: 0.0
- O=[N+]([O-])c1ccc([N+](=O)[O-])o1: 79.8
- O=C(O)c1cc([N+](=O)[O-])on1: 23.2
- O=[N+]([O-])c1cocc1[N+](=O)[O-]: 82.3
- O=C(O)c1cc([N+](=O)[O-])no1: 22.4

## C4H7FOS2 (±0.18 kcal/mol)

- COCS[C@H]1S[C@H]1F: 1.5
- COCS[C@H]1S[C@@H]1F: 0.0

## C4H7FOSi (±0.3 kcal/mol)

- O=C=C([SiH3])CCF: 47.4
- CC#CCO[SiH2]F: 0.0
- O=C[C@H](F)/C=C/[SiH3]: 55.7

## C16H20N2O5S (±1 kcal/mol)

- O=[N+]([O-])[C@H]1[C@H]2NC[C@]21Oc1cccc(S(=O)(=O)C2CCCCC2)c1: 135.2
- C[C@](C[C@@H](O)OC(=O)c1ccccc1)(CS(C)(=O)=O)c1ncc[nH]1: 0.0
- O=C(Oc1c(CCO)ccc2c1C[C@H]([N+](=O)[O-])C2)[C@]1(S)CCNC1: 70.4
- COC(=O)c1ccccc1[C@H](O)[C@@H]([C@H]1CC[C@H](C#N)C1)S(N)(=O)=O: 13.8

## C9H16N2 (±0.2 kcal/mol)

- C#C[C@H]1CCC[C@H](N(C)C)N1: 0.7
- C#C[C@H]1CCC[C@@H](N(C)C)N1: 0.0